**Conformers, calculated (isolated molecules, atoms numbered as in the SMILES, hydrogens last, machine-learned potential, ±0.004 eV)**

ONc1ccc2ccnnc2c1C(F)F

conformer: shape | relative energy (eV)
1: H16-O1-N2-C3 125°; O1-N2-C3-C4 -31°; C11-C12-C13-F14 128° | 0.000
2: H16-O1-N2-C3 -65°; O1-N2-C3-C4 -39°; C11-C12-C13-F14 122° | 0.101
3: H16-O1-N2-C3 103°; O1-N2-C3-C4 94°; C11-C12-C13-F14 -129° | 0.239

O[C@H]1CCCC[C@H]2CCOC[C@]2(C(F)F)N1

1: H17-O1-C2-C3 -148°; C11-C12-C13-F14 -54°; C6 on C7 equatorial; C13 on C12 axial; N16 on C12 equatorial | 0.000
2: H17-O1-C2-C3 -155°; C11-C12-C13-F14 67°; C6 on C7 equatorial; C13 on C12 axial; N16 on C12 equatorial | 0.131
3: H17-O1-C2-C3 53°; C11-C12-C13-F14 -167°; C6 on C7 equatorial; C13 on C12 axial; N16 on C12 equatorial | 0.186
4: H17-O1-C2-C3 -39°; C11-C12-C13-F14 59° | 0.266

O[C@H]1CCCC[C@H]2CCOC[C@@]2(C(F)F)N1

1: H17-O1-C2-C3 166°; C11-C12-C13-F14 -165°; C6 on C7 axial; C13 on C12 axial; N16 on C12 equatorial | 0.000
2: H17-O1-C2-C3 -163°; C11-C12-C13-F14 -61°; C6 on C7 equatorial; C13 on C12 equatorial; N16 on C12 axial | 0.051
3: H17-O1-C2-C3 -166°; C11-C12-C13-F14 66°; C6 on C7 equatorial; C13 on C12 equatorial; N16 on C12 axial | 0.118
4: H17-O1-C2-C3 -66°; C11-C12-C13-F14 61°; C6 on C7 equatorial; C13 on C12 equatorial; N16 on C12 axial | 0.152
5: H17-O1-C2-C3 -51°; C11-C12-C13-F14 56°; C6 on C7 axial; C13 on C12 axial; N16 on C12 equatorial | 0.157